Enthalpies of isomers (computed, gas phase, 298.15 K, ±0.03 eV)

C9H13BrO2

isomer: ΔH relative to the lowest isomer listed (eV)
OCCCC[C@@H](Br)c1ccco1: 0.000
COCCC[C@@H](Br)c1ccco1: 0.393
C=C[C@@H](OC(=O)CBr)C1CCC1: 0.481

C13H14O3

CC(=O)[C@@H]1COC(=O)[C@H]1Cc1ccccc1: 0.000
C=CC[C@@H]1C(=O)OC[C@@H]1Oc1ccccc1: 1.109
C=C(C)[C@@H]1COC(=O)[C@H]1Oc1ccccc1: 1.154
O=C1OC[C@@H](Oc2ccccc2)[C@@H]1C1CC1: 1.387
CC(=O)O/C=C\[C@@H]1C[C@H]1Oc1ccccc1: 1.902
CC(=O)O[C@@H]1C[C@@H]1/C=C/Oc1ccccc1: 1.960

C3H7NO4S

NS(=O)(=O)CCC(=O)O: 0.000
CC(=O)NCS(=O)(=O)O: 0.007
CS(=O)(=O)OCC(N)=O: 0.338
CNS(=O)(=O)CC(=O)O: 0.433
CC(=O)OCS(N)(=O)=O: 0.543
COC(=O)CS(N)(=O)=O: 0.572
O=CCS(=O)(=O)NCO: 1.319
O=CCNS(=O)(=O)CO: 1.462
O=[N+]([O-])COCOCS: 4.141
C[S@@](=O)COC[N+](=O)[O-]: 4.630
C[S@@](=O)CCO[N+](=O)[O-]: 5.304
C[C@@H](O[N+](=O)[O-])[S@](C)=O: 5.306

C12H24N2O2Si

CC(=O)N[C@@]12CCCC[C@]1([Si](C)(C)C)NCO2: 0.000
CC(C)[C@@H]1O[C@@H]2C[C@@H](C(N)=O)N[C@@]21[Si](C)(C)C: 0.512
C=C[C@@H](CO)[C@@]1(CO[Si](C)(C)C)[C@@H]2NCN[C@@H]21: 1.570